# Conformers (calculated, gas phase, atoms numbered as in the SMILES, hydrogens last, ±0.1 kcal/mol)

## O=S(=O)(Nc1nccs1)c1ccco1

conformer: shape | relative energy (kcal/mol)
- 1: O1-S2-N4-C5 -52°; S2-N4-C5-N6 -143°; O1-S2-C10-C11 6° | 0.00
- 2: O1-S2-N4-C5 -46°; S2-N4-C5-N6 -142°; O1-S2-C10-C11 -137° | 0.78
- 3: O1-S2-N4-C5 -174°; S2-N4-C5-N6 -1°; O1-S2-C10-C11 -138° | 3.59

## O=S(=O)(Nc1nccs1)c1cccs1

- 1: O1-S2-N4-C5 174°; S2-N4-C5-N6 -140°; O1-S2-C10-C11 154° | 0.00
- 2: O1-S2-N4-C5 177°; S2-N4-C5-N6 -136°; O1-S2-C10-C11 -18° | 0.06

## O=S(=O)(Nc1ncn[nH]1)C1CCCCC1

- 1: O1-S2-N4-C5 -178°; S2-N4-C5-N6 138°; O1-S2-C10-C11 -70°; S2 on C10 equatorial; hydrogen bond N9-H···O3 2.25 Å | 0.00
- 2: O1-S2-N4-C5 168°; S2-N4-C5-N6 147°; O1-S2-C10-C11 171°; S2 on C10 equatorial; hydrogen bond N9-H···O3 2.18 Å | 0.41
- 3: O1-S2-N4-C5 -38°; S2-N4-C5-N6 -147°; O1-S2-C10-C11 52°; S2 on C10 axial; hydrogen bond N9-H···O1 2.19 Å | 2.33

## O=S(=O)(Nc1ncn[nH]1)c1ccccc1

- 1: O1-S2-N4-C5 49°; S2-N4-C5-N6 137°; O1-S2-C10-C11 -27°; hydrogen bond N9-H···O1 2.24 Å | 0.00
- 2: O1-S2-N4-C5 179°; S2-N4-C5-N6 -137°; O1-S2-C10-C11 -25°; hydrogen bond N9-H···O3 2.25 Å | 0.03